**Bond dissociation enthalpy by substituent, computed (gas phase, 298.15 K, machine-learned potential, ±0.6 kcal/mol)**

substituent: molecule | product | bond dissociation enthalpy (kcal/mol)
formyl: CN(C)C(C=O)NC(=O)c1ccccc1 | CN(C)[CH]C=O + [NH]C(=O)c1ccccc1 | 74.9
cyano: CN(C)C(C#N)NC(=O)c1ccccc1 | CN(C)[CH]C#N + [NH]C(=O)c1ccccc1 | 76.5
ethynyl: C#CC(NC(=O)c1ccccc1)N(C)C | C#C[CH]N(C)C + [NH]C(=O)c1ccccc1 | 76.7
vinyl: C=CC(NC(=O)c1ccccc1)N(C)C | C=C[CH]N(C)C + [NH]C(=O)c1ccccc1 | 76.9
acetyl: CC(=O)C(NC(=O)c1ccccc1)N(C)C | CC(=O)[CH]N(C)C + [NH]C(=O)c1ccccc1 | 78.3
methoxycarbonyl: COC(=O)C(NC(=O)c1ccccc1)N(C)C | COC(=O)[CH]N(C)C + [NH]C(=O)c1ccccc1 | 79.0
carboxy: CN(C)C(NC(=O)c1ccccc1)C(=O)O | CN(C)[CH]C(=O)O + [NH]C(=O)c1ccccc1 | 80.0
nitro: CN(C)C(NC(=O)c1ccccc1)[N+](=O)[O-] | CN(C)[CH][N+](=O)[O-] + [NH]C(=O)c1ccccc1 | 83.5
trifluoromethyl: CN(C)C(NC(=O)c1ccccc1)C(F)(F)F | CN(C)[CH]C(F)(F)F + [NH]C(=O)c1ccccc1 | 86.1
methylthio: CSC(NC(=O)c1ccccc1)N(C)C | CS[CH]N(C)C + [NH]C(=O)c1ccccc1 | 86.1
mercapto: CN(C)C(S)NC(=O)c1ccccc1 | CN(C)[CH]S + [NH]C(=O)c1ccccc1 | 86.2
methylsulfonyl: CN(C)C(NC(=O)c1ccccc1)S(C)(=O)=O | CN(C)[CH]S(C)(=O)=O + [NH]C(=O)c1ccccc1 | 86.6
carbamoyl: CN(C)C(NC(=O)c1ccccc1)C(N)=O | CN(C)[CH]C(N)=O + [NH]C(=O)c1ccccc1 | 88.4
cyclopropyl: CN(C)C(NC(=O)c1ccccc1)C1CC1 | CN(C)[CH]C1CC1 + [NH]C(=O)c1ccccc1 | 88.8
H: CN(C)CNC(=O)c1ccccc1 | [CH2]N(C)C + [NH]C(=O)c1ccccc1 | 88.9
tert-butyl: CN(C)C(NC(=O)c1ccccc1)C(C)(C)C | CN(C)[CH]C(C)(C)C + [NH]C(=O)c1ccccc1 | 90.1
methyl: CC(NC(=O)c1ccccc1)N(C)C | C[CH]N(C)C + [NH]C(=O)c1ccccc1 | 90.2
hydroxymethyl: CN(C)C(CO)NC(=O)c1ccccc1 | CN(C)[CH]CO + [NH]C(=O)c1ccccc1 | 90.3
isopropyl: CC(C)C(NC(=O)c1ccccc1)N(C)C | CC(C)[CH]N(C)C + [NH]C(=O)c1ccccc1 | 90.5
ethyl: CCC(NC(=O)c1ccccc1)N(C)C | CC[CH]N(C)C + [NH]C(=O)c1ccccc1 | 90.7
dimethylamino: CN(C)C(NC(=O)c1ccccc1)N(C)C | CN(C)[CH]N(C)C + [NH]C(=O)c1ccccc1 | 91.1
aminomethyl: CN(C)C(CN)NC(=O)c1ccccc1 | CN(C)[CH]CN + [NH]C(=O)c1ccccc1 | 91.5
chloro: CN(C)C(Cl)NC(=O)c1ccccc1 | CN(C)[CH]Cl + [NH]C(=O)c1ccccc1 | 91.8
acetamido: CC(=O)NC(NC(=O)c1ccccc1)N(C)C | CC(=O)N[CH]N(C)C + [NH]C(=O)c1ccccc1 | 92.5
amino: CN(C)C(N)NC(=O)c1ccccc1 | CN(C)[CH]N + [NH]C(=O)c1ccccc1 | 92.8
bromo: CN(C)C(Br)NC(=O)c1ccccc1 | CN(C)[CH]Br + [NH]C(=O)c1ccccc1 | 93.4
acetoxy: CC(=O)OC(NC(=O)c1ccccc1)N(C)C | CC(=O)O[CH]N(C)C + [NH]C(=O)c1ccccc1 | 93.4
methoxy: COC(NC(=O)c1ccccc1)N(C)C | CO[CH]N(C)C + [NH]C(=O)c1ccccc1 | 93.6
fluoro: CN(C)C(F)NC(=O)c1ccccc1 | CN(C)[CH]F + [NH]C(=O)c1ccccc1 | 95.6
hydroxy: CN(C)C(O)NC(=O)c1ccccc1 | CN(C)[CH]O + [NH]C(=O)c1ccccc1 | 96.4